# Calculated tautomeric equilibria (isolated molecules, 298.15 K, machine-learned potential, ±0.02 eV)

tautomer A	tautomer B	ΔH (A to B) (eV)	ΔG (A to B) (eV)	B at equilibrium (%)
CC(C)(C)CNC(=O)OC[N+](=O)[O-]	CC(C)(C)CN=C(O)OC=[N+]([O-])O	1.607	1.582	<1
CC(C)(C)CNC(=O)OC[N+](=O)[O-]	CC(C)(C)CNC(=O)OC=[N+]([O-])O	0.714	0.690	<1
CC(C)(C)CNC(=O)OC[N+](=O)[O-]	CC(C)(C)CN=C(O)OC[N+](=O)[O-]	0.847	0.853	<1